# Calculated isomers of C14H18O2S (isolated molecules, 298.15 K, ±0.3 kcal/mol)

isomer: relative enthalpy (kcal/mol)
C=C[C@H](OC/C=C/[S@@](C)=O)c1ccc(C)cc1: 0.0
C=C[C@H](OC/C=C/[S@](C)=O)c1ccc(C)cc1: 0.3
C=C[C@H](OC/C=C\[S@@](C)=O)c1ccc(C)cc1: 2.3
C=C[C@H](OC/C=C\[S@](C)=O)c1ccc(C)cc1: 2.7